**Calculated reaction enthalpies from bond strengths (isolated molecules, 298.15 K, bond dissociation enthalpies in kJ/mol, ±2 kJ/mol)**

C#CN1CCN(O)CC1 + hydrogen chloride (Cl) -> chloroacetylene (C#CCl) + ON1CCNCC1; broken C-N in C#CN1CCN(O)CC1 478.9, Cl-H in hydrogen chloride (Cl) 431.1; formed C-Cl in chloroacetylene (C#CCl) 458.6, N-H in ON1CCNCC1 396.9; ΔH 910.0 - 855.5 = 54.5 kJ/mol